## Calculated reaction energies (isolated molecules, 298.15 K, ±0.03 eV)

reaction,type,ΔH (eV)
C#CC1CC(CO)CCC1=O + ClCl → C#CC1C(=O)CCC(CO)C1Cl + Cl,chlorination of a saturated carbon,-1.289
C#CC1CC(CO)CCC1=O + CN → C#CC1CC(CO)CCC1=NC + O,imine formation with methylamine,-0.045
CC(=O)OC1CCOCC1 + ClCl → CC(=O)OC1(Cl)CCOCC1 + Cl,chlorination of a saturated carbon,-1.269
CC(=O)OC1CCOCC1 + ClCl → CC(=O)OC1CCOC(Cl)C1 + Cl,chlorination of a saturated carbon,-1.454
O=C(NCCl)OCF + O → O=C(NCO)OCF + Cl,exchange of chlorine for hydroxyl,0.048
O=C(NCCl)OCF + ClCl → O=C(NCCl)OC(F)Cl + Cl,chlorination of a saturated carbon,-1.156
CC(=O)C1CCCC1C=O + [H][H] → CC(O)C1CCCC1C=O,hydrogenation of the C=O bond,-0.626
CC(=O)C1CCCC1C=O + CN → CN=CC1CCCC1C(C)=O + O,imine formation with methylamine,-0.199
CC(C)(C)c1ccc(OP(=O)(O)O)cc1 + O[N+](=O)[O-] → CC(C)(C)c1ccc(OP(=O)(O)O)cc1[N+](=O)[O-] + O,nitration of the aromatic ring with nitric acid,-0.986
CC(C)(C)c1ccc(OP(=O)(O)O)cc1 + ClCl → CC(C)(C)c1ccc(OP(=O)(O)O)cc1Cl + Cl,chlorination of the aromatic ring,-1.107
COc1ccc(C2NC2C(F)(F)F)cc1 + O[N+](=O)[O-] → COc1ccc(C2NC2C(F)(F)F)c([N+](=O)[O-])c1 + O,nitration of the aromatic ring with nitric acid,-1.219
COc1ccc(C2NC2C(F)(F)F)cc1 + ClCl → COc1ccc(C2NC2C(F)(F)F)cc1Cl + Cl,chlorination of the aromatic ring,-1.195
CS(=O)(=O)OCCC(F)F + C → CCC(F)F + COS(C)(=O)=O,exchange of groups with methane,0.211
CS(=O)(=O)OCCC(F)F + O → CS(=O)(=O)O + OCCC(F)F,hydrolysis of the sulfonate or sulfate,0.175